Enthalpies of isomers, calculated (gas phase, 298.15 K):

C13H21N3O4S2 (±1.3 kJ/mol)

isomer: relative enthalpy (kJ/mol)
- CS[C@H]1O[C@]1(/N=C(\[C@@H]1C[C@H](C)C[C@@H](S)C1)[N+](=O)[O-])NC(C)=O: 4
- CS[C@H]1O[C@]1(/N=C(/[C@@H]1C[C@@H](C)C[C@H](S)C1)[N+](=O)[O-])NC(C)=O: 6
- CS[C@H]1O[C@@]1(/N=C(\[C@H]1C[C@H](C)C[C@H](S)C1)[N+](=O)[O-])NC(C)=O: 19
- CS[C@H]1O[C@@]1(/N=C(/[C@H]1C[C@@H](C)C[C@H](S)C1)[N+](=O)[O-])NC(C)=O: 0

C9H9FS (±0.9 kJ/mol)

- FC/C=C/C=C\c1cccs1: 12
- FC/C=C/C=C/c1cccs1: 0
- FC/C=C\C=C\c1cccs1: 7
- FC/C=C\C=C/c1cccs1: 19

C16H14N6OS (±4 kJ/mol)

- CC(=O)Nc1ccc2c(c1)[nH]c1c(Sc3cnc(N)[nH]3)ccnc12: 0
- CNc1[nH]cnc1Cc1cc2ccccc2cc1Oc1nnns1: 270
- N#Cc1ccc([C@H](Cc2ccccc2CCO)c2nnns2)nn1: 384

C9H7NOS (±2 kJ/mol)

- C#C[C@](O)(C#N)Cc1cccs1: 171
- c1ccc(Oc2ccns2)cc1: 0

C12H13ClFN3O4 (±1.3 kJ/mol)

- O=C(O)c1nnnc2c1CC[C@H](C(=O)Cl)[C@@H](F)[C@@H]2CCO: 6
- O=C(O)c1nnnc2c1CC[C@H](C(=O)Cl)[C@@H](F)[C@H]2CCO: 6
- O=C(O)c1nnnc2c1CC[C@H](C(=O)Cl)[C@H](F)[C@H]2CCO: 4
- O=C(O)c1nnnc2c1CC[C@H](C(=O)Cl)[C@H](F)[C@@H]2CCO: 0

C7H10BrF3O (±2 kJ/mol)

- CC(=O)CCC[C@H](Br)C(F)(F)F: 10
- CC(=O)C[C@H](CCBr)C(F)(F)F: 0
- FC(F)(F)OCC[C@H](Br)C1CC1: 94
- C=CCCC[C@H](Br)OC(F)(F)F: 85